## Conformers of CCO[C@H]1COC[C@@H](OC(=O)NC[C@@H]2CS2)C1 (computed, isolated molecules, atoms numbered as in the SMILES, hydrogens last, ±0.4 kJ/mol)

conformer: shape | relative energy (kJ/mol)
- 1: C1-C2-O3-C4 -83°; C2-O3-C4-C5 163°; C7-C8-O9-C10 -171°; C8-O9-C10-O11 1°; O9-C10-N12-C13 -4°; O3 on C4 axial; O9 on C8 axial | 0.0
- 2: C1-C2-O3-C4 -177°; C2-O3-C4-C5 164°; C7-C8-O9-C10 -81°; C8-O9-C10-O11 -1°; O9-C10-N12-C13 178°; O3 on C4 equatorial; O9 on C8 equatorial | 1.4
- 3: C1-C2-O3-C4 176°; C2-O3-C4-C5 79°; C7-C8-O9-C10 -80°; C8-O9-C10-O11 -1°; O9-C10-N12-C13 174°; O3 on C4 equatorial; O9 on C8 equatorial | 1.5
- 4: C1-C2-O3-C4 -83°; C2-O3-C4-C5 157°; C7-C8-O9-C10 -159°; C8-O9-C10-O11 2°; O9-C10-N12-C13 -9°; O3 on C4 equatorial; O9 on C8 equatorial | 2.8